## Electron affinities of radicals, calculated (isolated molecules, 298.15 K, machine-learned potential, ±0.02 eV)

radical	anion	electron affinity (eV)
NC(=O)[C]1CC(CO)CO1	NC(=O)[C-]1CC(CO)CO1	1.257
CS(=O)(=O)[C]1CSCCCN1	CS(=O)(=O)[C-]1CSCCCN1	1.645
CP(C)CC=N[O]	CP(C)CC=N[O-]	1.713
NC(=O)C1CC(C[O])CO1	NC(=O)C1CC(C[O-])CO1	2.257
[CH2]C(=O)Oc1cccc(SC)c1	[CH2-]C(=O)Oc1cccc(SC)c1	2.294
[CH2]C(=O)C1CC(C=C)OC1=O	C=CC1CC(C([CH2-])=O)C(=O)O1	2.375
[CH2]S(=O)(=O)C1CSCCCN1	[CH2-]S(=O)(=O)C1CSCCCN1	2.458
O=C(O)[CH]c1cc(-c2ccncc2)n[nH]1	O=C(O)[CH-]c1cc(-c2ccncc2)n[nH]1	2.580
C=CC1C[C](C(C)=O)C(=O)O1	C=CC1C[C-](C(C)=O)C(=O)O1	2.837
O=C1CC(Cl)C[N]1	O=C1CC(Cl)C[N-]1	3.001
[CH2]C(=O)OC(=O)CC(=O)C(F)F	[CH2-]C(=O)OC(=O)CC(=O)C(F)F	3.053
[NH]C(=O)C1CC(CO)CO1	[NH-]C(=O)C1CC(CO)CO1	3.401
CC(=O)OC(=O)[CH]C(=O)C(F)F	CC(=O)OC(=O)[CH-]C(=O)C(F)F	3.699
O=C(O)CC1=CC(c2ccncc2)=N[N]1	O=C(O)Cc1cc(-c2ccncc2)n[n-]1	3.958
[O]C(=O)Cc1cc(-c2ccncc2)n[nH]1	O=C([O-])Cc1cc(-c2ccncc2)n[nH]1	4.387